Enthalpies of homolysis, computed (gas phase, 298.15 K, machine-learned potential, ±0.02 eV):

NCC1CC(O)CCC1=O:

| bond | radicals formed | enthalpy of homolysis (eV) |
| --- | --- | --- |
| O-H | NCC1CC([O])CCC1=O + [H] (hydrogen atom) | 4.602 |
| N-H | [NH]CC1CC(O)CCC1=O + [H] (hydrogen atom) | 4.404 |
| C-H | NCC1[CH]C(O)CCC1=O + [H] (hydrogen atom) | 4.297 |
| C-H | NCC1CC(O)[CH]CC1=O + [H] (hydrogen atom) | 4.259 |
| C-O | NCC1C[CH]CCC1=O + [OH] (hydroxyl radical) | 4.166 |
| C-H | NCC1C[C](O)CCC1=O + [H] (hydrogen atom) | 4.120 |
| C-H | N[CH]C1CC(O)CCC1=O + [H] (hydrogen atom) | 4.056 |
| C-H | NC[C]1CC(O)CCC1=O + [H] (hydrogen atom) | 3.927 |
| C-H | NCC1CC(O)C[CH]C1=O + [H] (hydrogen atom) | 3.908 |
| C-N | [NH2] (amino radical) + [CH2]C1CC(O)CCC1=O | 3.789 |
| C-C | [CH2]N + O=C1[CH]CC(O)CC1 | 3.296 |

NC(=O)CNS(=O)(=O)c1ccccc1:

| bond | radicals formed | enthalpy of homolysis (eV) |
| --- | --- | --- |
| C-H | NC(=O)CNS(=O)(=O)c1[c]cccc1 + [H] (hydrogen atom) | 4.947 |
| C-H | NC(=O)CNS(=O)(=O)c1cc[c]cc1 + [H] (hydrogen atom) | 4.901 |
| C-H | NC(=O)CNS(=O)(=O)c1c[c]ccc1 + [H] (hydrogen atom) | 4.900 |
| N-H | [NH]C(=O)CNS(=O)(=O)c1ccccc1 + [H] (hydrogen atom) | 4.887 |
| N-H | NC(=O)C[N]S(=O)(=O)c1ccccc1 + [H] (hydrogen atom) | 4.394 |
| C-N | [NH2] (amino radical) + O=[C]CNS(=O)(=O)c1ccccc1 | 4.358 |
| C-N | [CH2]C(N)=O + [NH]S(=O)(=O)c1ccccc1 | 3.761 |
| C-H | NC(=O)[CH]NS(=O)(=O)c1ccccc1 + [H] (hydrogen atom) | 3.736 |
| C-S | NC(=O)CN[S](=O)=O + [c]1ccccc1 (phenyl radical) | 3.700 |
| C-C | N[C]=O + [CH2]NS(=O)(=O)c1ccccc1 | 3.609 |
| N-S | [NH]CC(N)=O + O=[S](=O)c1ccccc1 | 3.150 |